# Computed conformers of CC(=O)O/N=C\CC(=O)N(/C=N/O)c1nnncc1[P@@](C)CNO (isolated molecules, atoms numbered as in the SMILES, hydrogens last, from a machine-learned potential, ±0.4 kJ/mol)

conformer	shape	energy above the lowest (kJ/mol)
1	C1-C2-O4-N5 -6°; C2-O4-N5-C6 -173°; N5-C6-C7-C8 137°; C6-C7-C8-O9 22°; C7-C8-N10-C11 -177°; hydrogen bond O24-H···O3 1.92 Å	0.00
2	C1-C2-O4-N5 -11°; C2-O4-N5-C6 -167°; N5-C6-C7-C8 138°; C6-C7-C8-O9 12°; C7-C8-N10-C11 176°; hydrogen bond O24-H···O3 2.02 Å	4.11
3	C1-C2-O4-N5 175°; C2-O4-N5-C6 177°; N5-C6-C7-C8 125°; C6-C7-C8-O9 79°; C7-C8-N10-C11 170°	33.46